# Computed reaction enthalpies from bond strengths (gas phase, 298.15 K, bond dissociation enthalpies in kJ/mol, ±2 kJ/mol)

CCc1ccnc(F)c1 + [H][H] -> C + Cc1ccnc(F)c1; broken C-C in CCc1ccnc(F)c1 331, H-H in [H][H] 435; formed C-H in C 438, C-H in Cc1ccnc(F)c1 381; ΔH 766 - 819 = -53 kJ/mol

C#CC1CN1CC(=O)O + BrBr -> O=C(O)CN1CC1Br + C#CBr; broken C-C in C#CC1CN1CC(=O)O 543, Br-Br in BrBr 192; formed C-Br in O=C(O)CN1CC1Br 310, C-Br in C#CBr 399; ΔH 735 - 709 = 26 kJ/mol